Enthalpies of homolysis (calculated, isolated molecules, 298.15 K, ±0.02 eV):

NCCC([SiH3])CO:

| bond | radicals formed | enthalpy of homolysis (eV) |
| --- | --- | --- |
| C-N | amino radical, [NH2] + [CH2]CC([SiH3])CO | 3.794 |
| C-C | [CH2]N + [CH2]C([SiH3])CO | 3.503 |
| C-C | [CH2]CN + OC[CH][SiH3] | 3.743 |
| C-Si | NCC[CH]CO + [SiH3] | 3.558 |
| C-C | NCC[CH][SiH3] + [CH2]O | 3.565 |
| C-O | [CH2]C([SiH3])CCN + hydroxyl radical, [OH] | 4.061 |
| N-H | [NH]CCC([SiH3])CO + hydrogen atom, [H] | 4.363 |
| C-H | N[CH]CC([SiH3])CO + hydrogen atom, [H] | 3.973 |
| C-H | NC[CH]C([SiH3])CO + hydrogen atom, [H] | 4.120 |
| C-H | NCC[C]([SiH3])CO + hydrogen atom, [H] | 4.033 |
| Si-H | NCCC([SiH2])CO + hydrogen atom, [H] | 4.002 |
| C-H | NCCC([SiH3])[CH]O + hydrogen atom, [H] | 4.014 |
| O-H | NCCC([SiH3])C[O] + hydrogen atom, [H] | 4.589 |

Nc1ccc(C(CO)CCCl)cc1:

| bond | radicals formed | enthalpy of homolysis (eV) |
| --- | --- | --- |
| C-N | amino radical, [NH2] + OCC(CCCl)c1cc[c]cc1 | 4.532 |
| C-C | Nc1cc[c]cc1 + OC[CH]CCCl | 4.534 |
| C-C | Nc1ccc([CH]CCCl)cc1 + [CH2]O | 3.283 |
| C-O | [CH2]C(CCCl)c1ccc(N)cc1 + hydroxyl radical, [OH] | 4.127 |
| C-C | Nc1ccc([CH]CO)cc1 + [CH2]CCl | 3.414 |
| C-C | [CH2]C(CO)c1ccc(N)cc1 + [CH2]Cl | 3.874 |
| C-Cl | [CH2]CC(CO)c1ccc(N)cc1 + chlorine atom, [Cl] | 3.715 |
| N-H | [NH]c1ccc(C(CO)CCCl)cc1 + hydrogen atom, [H] | 3.948 |
| C-H | Nc1[c]cc(C(CO)CCCl)cc1 + hydrogen atom, [H] | 4.912 |
| C-H | Nc1c[c]c(C(CO)CCCl)cc1 + hydrogen atom, [H] | 4.902 |
| C-H | Nc1ccc([C](CO)CCCl)cc1 + hydrogen atom, [H] | 3.859 |
| C-H | Nc1ccc(C([CH]O)CCCl)cc1 + hydrogen atom, [H] | 4.098 |
| O-H | Nc1ccc(C(C[O])CCCl)cc1 + hydrogen atom, [H] | 4.586 |
| C-H | Nc1ccc(C([CH]CCl)CO)cc1 + hydrogen atom, [H] | 4.271 |
| C-H | Nc1ccc(C(CO)C[CH]Cl)cc1 + hydrogen atom, [H] | 4.250 |

Nc1ccc(CC(CO)C(F)(F)F)cc1:

| bond | radicals formed | enthalpy of homolysis (eV) |
| --- | --- | --- |
| C-N | amino radical, [NH2] + OCC(Cc1cc[c]cc1)C(F)(F)F | 4.489 |
| C-C | Nc1cc[c]cc1 + [CH2]C(CO)C(F)(F)F | 4.535 |
| C-C | [CH2]c1ccc(N)cc1 + OC[CH]C(F)(F)F | 3.440 |
| C-C | Nc1ccc(C[CH]C(F)(F)F)cc1 + [CH2]O | 3.803 |
| C-O | [CH2]C(Cc1ccc(N)cc1)C(F)(F)F + hydroxyl radical, [OH] | 4.088 |
| C-C | Nc1ccc(C[CH]CO)cc1 + F[C](F)F | 4.324 |
| C-F | Nc1ccc(CC(CO)[C](F)F)cc1 + fluorine atom, [F] | 5.522 |
| N-H | [NH]c1ccc(CC(CO)C(F)(F)F)cc1 + hydrogen atom, [H] | 3.950 |
| C-H | Nc1[c]cc(CC(CO)C(F)(F)F)cc1 + hydrogen atom, [H] | 4.878 |
| C-H | Nc1c[c]c(CC(CO)C(F)(F)F)cc1 + hydrogen atom, [H] | 4.838 |
| C-H | Nc1ccc([CH]C(CO)C(F)(F)F)cc1 + hydrogen atom, [H] | 3.792 |
| C-H | Nc1ccc(C[C](CO)C(F)(F)F)cc1 + hydrogen atom, [H] | 4.330 |
| C-H | Nc1ccc(CC([CH]O)C(F)(F)F)cc1 + hydrogen atom, [H] | 4.158 |
| O-H | Nc1ccc(CC(C[O])C(F)(F)F)cc1 + hydrogen atom, [H] | 4.573 |

O=C(O)CC(CO)C1CCC1:

| bond | radicals formed | enthalpy of homolysis (eV) |
| --- | --- | --- |
| C-O | O=[C]CC(CO)C1CCC1 + hydroxyl radical, [OH] | 4.762 |
| C-C | O=[C]O + [CH2]C(CO)C1CCC1 | 4.083 |
| C-C | [CH2]C(=O)O + OC[CH]C1CCC1 | 3.740 |
| C-C | O=C(O)C[CH]C1CCC1 + [CH2]O | 3.769 |
| C-O | [CH2]C(CC(=O)O)C1CCC1 + hydroxyl radical, [OH] | 4.142 |
| C-C | O=C(O)C[CH]CO + [CH]1CCC1 | 3.893 |
| O-H | [O]C(=O)CC(CO)C1CCC1 + hydrogen atom, [H] | 4.765 |
| C-H | O=C(O)[CH]C(CO)C1CCC1 + hydrogen atom, [H] | 4.087 |
| C-H | O=C(O)C[C](CO)C1CCC1 + hydrogen atom, [H] | 4.199 |
| C-H | O=C(O)CC([CH]O)C1CCC1 + hydrogen atom, [H] | 4.070 |
| O-H | [O]CC(CC(=O)O)C1CCC1 + hydrogen atom, [H] | 4.546 |
| C-H | O=C(O)CC(CO)[C]1CCC1 + hydrogen atom, [H] | 4.286 |
| C-H | O=C(O)CC(CO)C1[CH]CC1 + hydrogen atom, [H] | 4.363 |
| C-H | O=C(O)CC(CO)C1C[CH]C1 + hydrogen atom, [H] | 4.345 |

O=CC(CO)CC(F)F:

| bond | radicals formed | enthalpy of homolysis (eV) |
| --- | --- | --- |
| C-C | formyl radical, [CH]=O + OC[CH]CC(F)F | 3.599 |
| C-C | O=C[CH]CC(F)F + [CH2]O | 3.375 |
| C-O | [CH2]C(C=O)CC(F)F + hydroxyl radical, [OH] | 4.102 |
| C-C | O=C[CH]CO + [CH2]C(F)F | 3.576 |
| C-C | [CH2]C(C=O)CO + F[CH]F | 4.099 |
| C-F | O=CC(CO)C[CH]F + fluorine atom, [F] | 5.216 |
| C-H | O=[C]C(CO)CC(F)F + hydrogen atom, [H] | 3.914 |
| C-H | O=C[C](CO)CC(F)F + hydrogen atom, [H] | 3.879 |
| C-H | O=CC([CH]O)CC(F)F + hydrogen atom, [H] | 4.126 |
| O-H | [O]CC(C=O)CC(F)F + hydrogen atom, [H] | 4.622 |
| C-H | O=CC([CH]C(F)F)CO + hydrogen atom, [H] | 4.334 |
| C-H | O=CC(CO)C[C](F)F + hydrogen atom, [H] | 4.393 |

O=CCC(CO)Cc1ccccc1:

| bond | radicals formed | enthalpy of homolysis (eV) |
| --- | --- | --- |
| C-C | formyl radical, [CH]=O + [CH2]C(CO)Cc1ccccc1 | 3.655 |
| C-C | [CH2]C=O + OC[CH]Cc1ccccc1 | 3.614 |
| C-C | O=CC[CH]Cc1ccccc1 + [CH2]O | 3.749 |
| C-O | [CH2]C(CC=O)Cc1ccccc1 + hydroxyl radical, [OH] | 4.146 |
| C-C | O=CC[CH]CO + benzyl radical, [CH2]c1ccccc1 | 3.322 |
| C-C | [CH2]C(CO)CC=O + phenyl radical, [c]1ccccc1 | 4.500 |
| C-H | O=[C]CC(CO)Cc1ccccc1 + hydrogen atom, [H] | 3.883 |
| C-H | O=C[CH]C(CO)Cc1ccccc1 + hydrogen atom, [H] | 3.954 |
| C-H | O=CC[C](CO)Cc1ccccc1 + hydrogen atom, [H] | 4.190 |
| C-H | O=CCC([CH]O)Cc1ccccc1 + hydrogen atom, [H] | 4.045 |
| O-H | [O]CC(CC=O)Cc1ccccc1 + hydrogen atom, [H] | 4.542 |
| C-H | O=CCC([CH]c1ccccc1)CO + hydrogen atom, [H] | 3.866 |
| C-H | O=CCC(CO)Cc1[c]cccc1 + hydrogen atom, [H] | 4.877 |
| C-H | O=CCC(CO)Cc1c[c]ccc1 + hydrogen atom, [H] | 4.884 |
| C-H | O=CCC(CO)Cc1cc[c]cc1 + hydrogen atom, [H] | 4.900 |